Reaction thermochemistry, computed (gas phase, 298.15 K, from a machine-learned potential, ±0.03 eV):

| reaction | heat of reaction (eV) |
| --- | --- |
| CC(=O)CNS(=O)(=O)c1cccc(CN)c1 + CO = COC(C)(O)CNS(=O)(=O)c1cccc(CN)c1 | -0.453 |
| CC(=O)CNS(=O)(=O)c1cccc(CN)c1 + ClCl = CC(=O)CNS(=O)(=O)c1ccc(Cl)c(CN)c1 + Cl | -1.256 |
| CC(=O)CNS(=O)(=O)c1cccc(CN)c1 + C = CC=O + CCNS(=O)(=O)c1cccc(CN)c1 | 0.450 |
| CC(=O)CNS(=O)(=O)c1cccc(CN)c1 + O[N+](=O)[O-] = CC(=O)CNS(=O)(=O)c1cccc(CN)c1[N+](=O)[O-] + O | -0.990 |
| CC(=O)CNS(=O)(=O)c1cccc(CN)c1 + O = CC(O)(O)CNS(=O)(=O)c1cccc(CN)c1 | -0.296 |
| CC(=O)CNS(=O)(=O)c1cccc(CN)c1 + ClCl = CC(=O)CNS(=O)(=O)c1cccc(CN)c1Cl + Cl | -1.122 |
| CC(=O)CNS(=O)(=O)c1cccc(CN)c1 + CN = CN=C(C)CNS(=O)(=O)c1cccc(CN)c1 + O | -0.087 |
| CC(=O)CNS(=O)(=O)c1cccc(CN)c1 + [H][H] = CC(O)CNS(=O)(=O)c1cccc(CN)c1 | -0.585 |
| OCc1ccncc1O + ClCl = OCc1cc(Cl)ncc1O + Cl | -1.278 |
| OCc1ccncc1O + ClCl = OCc1c(O)cncc1Cl + Cl | -1.194 |
| OCc1ccncc1O = O=Cc1ccncc1O + [H][H] | 0.570 |
| OCc1ccncc1O + C = CO + Cc1ccncc1O | 0.273 |
| OCc1ccncc1O + O[N+](=O)[O-] = O=[N+]([O-])c1nccc(CO)c1O + O | -1.344 |
| OCc1ccncc1O + ClCl = Oc1cnccc1C(O)Cl + Cl | -1.344 |
| C=CCN=CCc1ccccc1 + C = C=C + CCN=CCc1ccccc1 | 0.177 |
| C=CCN=CCc1ccccc1 + Cl = CC(Cl)CN=CCc1ccccc1 | -0.818 |
| C=CCN=CCc1ccccc1 + ClCl = C=CCN=CC(Cl)c1ccccc1 + Cl | -1.189 |
| C=CCN=CCc1ccccc1 + C=CC=C = C1=CCC(CN=CCc2ccccc2)CC1 | -1.758 |
| C=CCN=CCc1ccccc1 + ClCl = C=CCN=CCc1ccc(Cl)cc1 + Cl | -1.274 |
| C=CCN=CCc1ccccc1 + [H][H] = C=CCNCCc1ccccc1 | -0.908 |
| C=CCN=CCc1ccccc1 + Br = CC(Br)CN=CCc1ccccc1 | -0.922 |
| C=CCN=CCc1ccccc1 + ClCl = C=CCN=CCc1cccc(Cl)c1 + Cl | -1.282 |
| CCC1CC(CN)OC1=O + ClCl = CCC1CC(C(N)Cl)OC1=O + Cl | -1.458 |
| CCC1CC(CN)OC1=O + ClCl = CCC1CC(Cl)(CN)OC1=O + Cl | -1.434 |
| CCC1CC(CN)OC1=O + C = CC + CC1CC(CN)OC1=O | 0.121 |
| CCC1CC(CN)OC1=O + C = CCC1CC(C)OC1=O + CN | 0.227 |
| CCCC(C)CS(C)(=O)=O + C = CC(C)CS(C)(=O)=O + CCC | 0.094 |
| CCCC(C)CS(C)(=O)=O + ClCl = CCCC(C)(Cl)CS(C)(=O)=O + Cl | -1.379 |
| CCCC(C)CS(C)(=O)=O + ClCl = CCCC(C)C(Cl)S(C)(=O)=O + Cl | -1.153 |
| C=CC1CCCC(C#N)C1 + Br = N#CC1CCCC(CCBr)C1 | -0.739 |
| C=CC1CCCC(C#N)C1 + Cl = CC(Cl)C1CCCC(C#N)C1 | -0.734 |
| C=CC1CCCC(C#N)C1 + C = C#N + C=CC1CCCC(C)C1 | 0.415 |
| C=CC1CCCC(C#N)C1 + ClCl = C=CC1CCCC(C#N)C1Cl + Cl | -1.283 |
| C=CC1CCCC(C#N)C1 + Br = CC(Br)C1CCCC(C#N)C1 | -0.846 |
| C=CC1CCCC(C#N)C1 + Cl = N#CC1CCCC(CCCl)C1 | -0.641 |
| C=CC1CCCC(C#N)C1 + C=CC=C = N#CC1CCCC(C2CC=CCC2)C1 | -1.660 |
| C=CC1CCCC(C#N)C1 + O = C=CC1CCCC(C(N)=O)C1 | -0.715 |